Relaxed molecules: calculated positions (Å); atoms in the order of the SMILES, hydrogens last

C1: at (0.699, 2.223, 1.367)
N2: at (-0.609, 1.637, 1.139)
C3: at (-0.747, 0.697, 0.298)
C4: at (-2.114, 0.077, 0.112)
O5: at (-3.013, 0.402, 1.161)
C6: at (-2.726, -0.202, 2.331)
C7: at (-3.599, 0.319, 3.429)
O8: at (-1.874, -1.046, 2.450)
C9: at (0.307, 0.102, -0.572)
C10: at (0.922, 0.841, -1.579)
C11: at (1.891, 0.259, -2.387)
C12: at (2.275, -1.068, -2.204)
C13: at (3.302, -1.707, -3.095)
C14: at (1.662, -1.800, -1.188)
C15: at (0.681, -1.231, -0.386)
H16: at (0.865, 2.265, 2.442)
H17: at (0.692, 3.250, 1.001)
H18: at (1.525, 1.686, 0.897)
H19: at (-2.569, 0.464, -0.799)
H20: at (-2.014, -1.003, 0.021)
H21: at (-3.291, 1.338, 3.657)
H22: at (-4.636, 0.350, 3.106)
H23: at (-3.490, -0.305, 4.309)
H24: at (0.640, 1.875, -1.731)
H25: at (2.358, 0.844, -3.169)
H26: at (3.917, -0.957, -3.587)
H27: at (2.823, -2.306, -3.870)
H28: at (3.956, -2.367, -2.528)
H29: at (1.954, -2.830, -1.023)
H30: at (0.215, -1.807, 0.402)

SMILES: C/N=C(/COC(C)=O)c1ccc(C)cc1

---

O1: at (-0.368, -1.506, -2.106)
C2: at (-0.041, -1.078, -1.043)
O3: at (1.049, -1.509, -0.374)
C4: at (1.232, -0.780, 0.851)
C5: at (-0.123, -0.149, 1.165)
C6: at (-0.758, -0.010, -0.213)
C7: at (-0.549, 1.361, -0.815)
F8: at (-1.066, 1.458, -2.034)
F9: at (0.755, 1.665, -0.898)
F10: at (-1.124, 2.302, -0.056)
H11: at (2.008, -0.034, 0.689)
H12: at (1.561, -1.490, 1.603)
H13: at (-0.720, -0.823, 1.775)
H14: at (-0.027, 0.798, 1.691)
H15: at (-1.827, -0.205, -0.235)

SMILES: O=C1OCC[C@H]1C(F)(F)F

---

C1: at (3.077, 2.840, 1.001)
C2: at (2.225, 1.615, 0.897)
O3: at (2.560, 0.557, 0.438)
O4: at (0.985, 1.848, 1.392)
C5: at (0.091, 0.774, 1.260)
C6: at (-1.345, 1.092, 1.294)
N7: at (-0.664, 0.733, 0.043)
C8: at (-0.932, -0.529, -0.544)
C9: at (-2.244, -0.904, -0.820)
C10: at (-2.498, -2.111, -1.460)
C11: at (-1.450, -2.948, -1.826)
C12: at (-0.141, -2.567, -1.545)
C13: at (0.125, -1.362, -0.907)
H14: at (3.018, 3.255, 2.004)
H15: at (2.700, 3.591, 0.309)
H16: at (4.101, 2.590, 0.749)
H17: at (0.458, -0.159, 1.665)
H18: at (-2.006, 0.356, 1.733)
H19: at (-1.652, 2.125, 1.365)
H20: at (-3.057, -0.247, -0.541)
H21: at (-3.519, -2.397, -1.673)
H22: at (-1.651, -3.886, -2.323)
H23: at (0.680, -3.212, -1.824)
H24: at (1.138, -1.055, -0.690)

SMILES: CC(=O)O[C@H]1CN1c1ccccc1